## Enthalpies of homolysis of O=C1NCC1c1ccc([N+](=O)[O-])cc1 (calculated, gas phase, 298.15 K, ±0.03 eV)

bond: radicals formed | enthalpy of homolysis (eV)
C-N: O=C1NCC1c1cc[c]cc1 + O=[N+][O-] | 3.203
C-H: O=C1NC[C]1c1ccc([N+](=O)[O-])cc1 + [H] (hydrogen atom) | 3.751
C-H: O=C1N[CH]C1c1ccc([N+](=O)[O-])cc1 + [H] (hydrogen atom) | 4.251
C-C: O=C1[CH]CN1 + O=[N+]([O-])c1cc[c]cc1 | 4.517
N-H: O=C1[N]CC1c1ccc([N+](=O)[O-])cc1 + [H] (hydrogen atom) | 4.724
C-H: O=C1NCC1c1[c]cc([N+](=O)[O-])cc1 + [H] (hydrogen atom) | 4.898
C-H: O=C1NCC1c1c[c]c([N+](=O)[O-])cc1 + [H] (hydrogen atom) | 5.008